**Calculated proton affinities (gas phase, 298.15 K, ±0.5 kcal/mol)**

CC(C)(C)CNC(=O)CC(F)F:

{"ion_formed": "CC(C)(C)CNC(=[OH+])CC(F)F", "atom": "O", "proton_affinity_kcal_per_mol": 212.9}

C=CC(CCl)SC#N:

{"ion_formed": "C=CC(CCl)SC#[NH+]", "atom": "N", "proton_affinity_kcal_per_mol": 193.6}
{"ion_formed": "C=CC(CCl)[SH+]C#N", "atom": "S", "proton_affinity_kcal_per_mol": 171.3}

C=COC(C=CS)C1CC1:

{"ion_formed": "C=COC(C=C[SH2+])C1CC1", "atom": "S", "proton_affinity_kcal_per_mol": 189.7}

COC(=O)c1ccc2ccc(OC(C)=O)cc2n1:

{"ion_formed": "COC(=O)c1ccc2ccc(OC(C)=O)cc2[nH+]1", "atom": "N", "proton_affinity_kcal_per_mol": 232.2}
{"ion_formed": "COC(=[OH+])c1ccc2ccc(OC(C)=O)cc2n1", "atom": "O", "proton_affinity_kcal_per_mol": 215.3}
{"ion_formed": "COC(=O)c1ccc2ccc(OC(C)=[OH+])cc2n1", "atom": "O", "proton_affinity_kcal_per_mol": 199.4}
{"ion_formed": "COC(=O)c1ccc2ccc([OH+]C(C)=O)cc2n1", "atom": "O", "proton_affinity_kcal_per_mol": 180.4}

Fc1ccc2ccc(C(F)(F)F)cc2n1:

{"ion_formed": "Fc1ccc2ccc(C(F)(F)F)cc2[nH+]1", "atom": "N", "proton_affinity_kcal_per_mol": 210.7}

N#CCNC(=S)NCCO:

{"ion_formed": "N#CCNC(=[SH+])NCCO", "atom": "S", "proton_affinity_kcal_per_mol": 216.8}
{"ion_formed": "N#CCNC(=S)NCC[OH2+]", "atom": "O", "proton_affinity_kcal_per_mol": 204.8}

COC(=O)C(N)CCF:

{"ion_formed": "COC(=O)C([NH3+])CCF", "atom": "N", "proton_affinity_kcal_per_mol": 222.2}
{"ion_formed": "COC(=[OH+])C(N)CCF", "atom": "O", "proton_affinity_kcal_per_mol": 210.8}

CC(C)c1ncc(F)cc1OCC=Nc1ccc([Si](C)(C)C)nc1:

{"ion_formed": "CC(C)c1ncc(F)cc1OCC=Nc1ccc([Si](C)(C)C)[nH+]c1", "atom": "N", "proton_affinity_kcal_per_mol": 235.9}
{"ion_formed": "CC(C)c1[nH+]cc(F)cc1OCC=Nc1ccc([Si](C)(C)C)nc1", "atom": "N", "proton_affinity_kcal_per_mol": 227.8}
{"ion_formed": "CC(C)c1ncc(F)cc1OCC=[NH+]c1ccc([Si](C)(C)C)nc1", "atom": "N", "proton_affinity_kcal_per_mol": 220.1}